Enthalpies of isomers (computed, isolated molecules, 298.15 K):

**C7H13N (±1.5 kJ/mol)**

| isomer | relative enthalpy (kJ/mol) |
| --- | --- |
| C=CN(C)CC1CC1 | 39.9 |
| C=CN(C)CC(=C)C | 0.0 |

**C8H11NO (±0.8 kJ/mol)**

| isomer | relative enthalpy (kJ/mol) |
| --- | --- |
| C=C(C#CC)CO/C=C/N | 15.8 |
| C=C(C#CC)CO/C=C\N | 0.0 |

**C6H10F3NO (±0.9 kJ/mol)**

| isomer | relative enthalpy (kJ/mol) |
| --- | --- |
| CC(C)/C(CC(F)(F)F)=N/O | 0.0 |
| CC(C)/C(CC(F)(F)F)=N\O | 2.2 |

**C8H12O2 (±1.9 kJ/mol)**

| isomer | relative enthalpy (kJ/mol) |
| --- | --- |
| O=C(O)C/C=C/C1CCC1 | 18.5 |
| C=C[C@@H](C)O/C=C/C(C)=O | 78.7 |
| C=C[C@@H](C)O/C=C\[C@@H]1CO1 | 215.3 |
| CC(C)CC#CCC(=O)O | 36.8 |
| CC(=O)C/C=C\CC(C)=O | 0.0 |
| C=CO[C@@H](C=C)CC(C)=O | 100.5 |
| CCCC#CCC(=O)OC | 86.5 |
| COC(=O)/C=C/C1CCC1 | 53.3 |
| C=C[C@@H](O/C=C\O)C1CC1 | 195.6 |
| CC(=O)O/C=C/C1CCC1 | 49.1 |
| CC(=O)C(=O)CC1CCC1 | 43.3 |
| CCCC#CCOC(C)=O | 81.1 |

**C12H12O (±1 kJ/mol)**

| isomer | relative enthalpy (kJ/mol) |
| --- | --- |
| C=Cc1cccc(/C=C\CC=O)c1 | 2.5 |
| C=Cc1cccc(/C=C/CC=O)c1 | 0.0 |

**C10H10ClF3N6O2S2 (±1.4 kJ/mol)**

| isomer | relative enthalpy (kJ/mol) |
| --- | --- |
| CS[C@@H]1[C@H]([C@@H](C(=O)O)c2nnns2)CN[C@](Cl)(C(F)(F)F)N1C#N | 17.7 |
| CS[C@@H]1[C@@H]([C@H](C(=O)O)c2nnns2)CN[C@](Cl)(C(F)(F)F)N1C#N | 5.5 |
| CS[C@@H]1[C@@H]([C@H](C(=O)O)c2nnns2)CN[C@@](Cl)(C(F)(F)F)N1C#N | 17.7 |
| CS[C@@H]1[C@@H]([C@@H](C(=O)O)c2nnns2)CN[C@@](Cl)(C(F)(F)F)N1C#N | 0.0 |